A relaxed molecule, calculated positions (Å). Atoms in the order of the SMILES, hydrogens last

atom x y z
C1 -0.661 1.601 2.348
N2 0.726 1.292 2.019
C3 1.074 -0.063 2.433
C4 1.092 1.587 0.634
C5 0.862 0.498 -0.398
O6 -0.525 0.211 -0.404
C7 -0.952 -0.755 -1.269
C8 -0.118 -1.445 -2.143
C9 -0.666 -2.414 -2.982
C10 -2.023 -2.696 -2.956
C11 -2.848 -1.997 -2.076
C12 -2.319 -1.032 -1.236
C13 2.563 2.023 0.579
O14 3.217 2.011 -0.428
O15 3.032 2.449 1.751
H16 -0.881 2.628 2.059
H17 -1.369 0.935 1.851
H18 -0.789 1.515 3.426
H19 2.122 -0.263 2.209
H20 0.455 -0.823 1.944
H21 0.935 -0.146 3.509
H22 0.513 2.462 0.330
H23 1.197 0.857 -1.371
H24 1.436 -0.399 -0.154
H25 0.941 -1.240 -2.186
H26 -0.014 -2.947 -3.661
H27 -2.437 -3.449 -3.611
H28 -3.908 -2.206 -2.044
H29 -2.945 -0.480 -0.548
H30 2.291 2.287 2.375

Bonds of each atom but hydrogen, with their lengths:
C1: N2 1.459, H16 1.089, H17 1.092, H18 1.089
N2: C1 1.459, C3 1.459, C4 1.463
C3: N2 1.459, H19 1.090, H20 1.095, H21 1.088
C4: N2 1.463, C5 1.518, C13 1.535, H22 1.092
C5: C4 1.518, O6 1.416, H23 1.090, H24 1.093
O6: C5 1.416, C7 1.365
C7: O6 1.365, C8 1.391, C12 1.395
C8: C7 1.391, C9 1.394, H25 1.080
C9: C8 1.394, C10 1.386, H26 1.082
C10: C9 1.386, C11 1.394, H27 1.080
C11: C10 1.394, C12 1.384, H28 1.081
C12: C7 1.395, C11 1.384, H29 1.082
C13: C4 1.535, O14 1.201, O15 1.332
O14: C13 1.201
O15: C13 1.332, H30 0.982

Double bond: C13=O14
Aromatic bonds: C7:C8, C7:C12, C8:C9, C9:C10, C10:C11, C11:C12

SMILES: CN(C)[C@H](COc1ccccc1)C(=O)O